# Calculated conformers (isolated molecules, atoms numbered as in the SMILES, hydrogens last, machine-learned potential, ±0.1 kcal/mol)

## CO/C(CCC#N)=N\Cc1ccc([N+](=O)[O-])cc1

| conformer | shape | relative energy (kcal/mol) |
| --- | --- | --- |
| 1 | C1-O2-C3-C4 -1°; O2-C3-C4-C5 179°; C3-C4-C5-C6 179°; C3-N8-C9-C10 178°; N8-C9-C10-C11 -173° | 0.00 |
| 2 | C1-O2-C3-C4 -3°; O2-C3-C4-C5 172°; C3-C4-C5-C6 -67°; C3-N8-C9-C10 -79°; N8-C9-C10-C11 145° | 0.09 |
| 3 | C1-O2-C3-C4 -1°; O2-C3-C4-C5 179°; C3-C4-C5-C6 -180°; C3-N8-C9-C10 80°; N8-C9-C10-C11 -116° | 0.44 |
| 4 | C1-O2-C3-C4 -2°; O2-C3-C4-C5 179°; C3-C4-C5-C6 179°; C3-N8-C9-C10 -77°; N8-C9-C10-C11 131° | 0.58 |

## O=C(NC[N+](=O)[O-])c1ccccc1

| conformer | shape | relative energy (kcal/mol) |
| --- | --- | --- |
| 1 | O1-C2-N3-C4 -9°; C2-N3-C4-N5 -77°; N3-C4-N5-O6 171°; O1-C2-C8-C9 20° | 0.00 |
| 2 | O1-C2-N3-C4 -15°; C2-N3-C4-N5 -86°; N3-C4-N5-O6 -6°; O1-C2-C8-C9 -29° | 0.44 |
| 3 | O1-C2-N3-C4 4°; C2-N3-C4-N5 -179°; N3-C4-N5-O6 -15°; O1-C2-C8-C9 -20° | 2.80 |
| 4 | O1-C2-N3-C4 -150°; C2-N3-C4-N5 68°; N3-C4-N5-O6 171°; O1-C2-C8-C9 -130° | 4.43 |
| 5 | O1-C2-N3-C4 -167°; C2-N3-C4-N5 -103°; N3-C4-N5-O6 178°; O1-C2-C8-C9 -129° | 4.52 |

## Cc1cccc2c([C@H](O)[C@H]3C[C@@H](C(=O)O)CO3)cccc12

| conformer | shape | relative energy (kcal/mol) |
| --- | --- | --- |
| 1 | C6-C7-C8-O9 -164°; C7-C8-O9-H29 -177°; C7-C8-C10-C11 68°; C11-C12-C13-O14 112°; C12-C13-O15-H34 178° | 0.00 |
| 2 | C6-C7-C8-O9 -164°; C7-C8-O9-H29 -171°; C7-C8-C10-C11 59°; C11-C12-C13-O14 13°; C12-C13-O15-H34 -178°; hydrogen bond O9-H···O17 2.21 Å | 1.89 |
| 3 | C6-C7-C8-O9 -163°; C7-C8-O9-H29 -174°; C7-C8-C10-C11 58°; C11-C12-C13-O14 12°; C12-C13-O15-H34 -178°; hydrogen bond O9-H···O17 2.23 Å | 1.89 |
| 4 | C6-C7-C8-O9 -163°; C7-C8-O9-H29 -170°; C7-C8-C10-C11 61°; C11-C12-C13-O14 -120°; C12-C13-O15-H34 -179°; hydrogen bond O9-H···O17 2.20 Å | 2.33 |
| 5 | C6-C7-C8-O9 -166°; C7-C8-O9-H29 165°; C7-C8-C10-C11 60°; C11-C12-C13-O14 -152°; C12-C13-O15-H34 0°; hydrogen bond O15-H···O9 1.86 Å | 2.79 |

## O=C(OC1CCSCC1)[C@H]1CCN[C@H](/C=N/c2nn[nH]n2)C1

| conformer | shape | relative energy (kcal/mol) |
| --- | --- | --- |
| 1 | O1-C2-O3-C4 -3°; C2-O3-C4-C5 156°; O1-C2-C10-C11 6°; N13-C14-C15-N16 -136°; C15-N16-C17-N18 18°; O3 on C4 axial; C2 on C10 axial; C15 on C14 equatorial | 0.00 |
| 2 | O1-C2-O3-C4 2°; C2-O3-C4-C5 -154°; O1-C2-C10-C11 -103°; N13-C14-C15-N16 -15°; C15-N16-C17-N18 1°; hydrogen bond N13-H···N16 2.17 Å | 4.03 |
| 3 | O1-C2-O3-C4 2°; C2-O3-C4-C5 -160°; O1-C2-C10-C11 -107°; N13-C14-C15-N16 10°; C15-N16-C17-N18 -14° | 4.44 |
| 4 | O1-C2-O3-C4 1°; C2-O3-C4-C5 -159°; O1-C2-C10-C11 132°; N13-C14-C15-N16 12°; C15-N16-C17-N18 -20° | 5.25 |
| 5 | O1-C2-O3-C4 -2°; C2-O3-C4-C5 154°; O1-C2-C10-C11 118°; N13-C14-C15-N16 -3°; C15-N16-C17-N18 150°; hydrogen bond N13-H···N16 2.26 Å | 5.91 |

## O=C(OC1CCSCC1)[C@H]1CCN[C@H](/C=N\c2nn[nH]n2)C1

| conformer | shape | relative energy (kcal/mol) |
| --- | --- | --- |
| 1 | O1-C2-O3-C4 1°; C2-O3-C4-C5 -82°; O1-C2-C10-C11 -105°; N13-C14-C15-N16 44°; C15-N16-C17-N18 57°; O3 on C4 equatorial; C2 on C10 equatorial; C15 on C14 axial | 0.00 |
| 2 | O1-C2-O3-C4 -2°; C2-O3-C4-C5 -81°; O1-C2-C10-C11 -13°; N13-C14-C15-N16 34°; C15-N16-C17-N18 -113°; O3 on C4 equatorial; C2 on C10 equatorial; C15 on C14 axial | 0.50 |
| 3 | O1-C2-O3-C4 0°; C2-O3-C4-C5 -155°; O1-C2-C10-C11 -22°; N13-C14-C15-N16 35°; C15-N16-C17-N18 -113°; O3 on C4 equatorial; C2 on C10 equatorial; C15 on C14 axial | 0.60 |
| 4 | O1-C2-O3-C4 -2°; C2-O3-C4-C5 162°; O1-C2-C10-C11 -8°; N13-C14-C15-N16 180°; C15-N16-C17-N18 125° | 3.78 |
| 5 | O1-C2-O3-C4 -1°; C2-O3-C4-C5 160°; O1-C2-C10-C11 6°; N13-C14-C15-N16 -16°; C15-N16-C17-N18 -58°; hydrogen bond N13-H···N18 2.14 Å | 4.38 |

## O=C(OC1CCSCC1)[C@H]1CCN[C@@H](/C=N/c2nn[nH]n2)C1

| conformer | shape | relative energy (kcal/mol) |
| --- | --- | --- |
| 1 | O1-C2-O3-C4 1°; C2-O3-C4-C5 153°; O1-C2-C10-C11 -95°; N13-C14-C15-N16 11°; C15-N16-C17-N18 -4°; hydrogen bond N13-H···N16 2.17 Å | 0.00 |
| 2 | O1-C2-O3-C4 1°; C2-O3-C4-C5 -164°; O1-C2-C10-C11 -109°; N13-C14-C15-N16 -128°; C15-N16-C17-N18 -19° | 0.83 |
| 3 | O1-C2-O3-C4 0°; C2-O3-C4-C5 -163°; O1-C2-C10-C11 -45°; N13-C14-C15-N16 -17°; C15-N16-C17-N18 5° | 1.03 |
| 4 | O1-C2-O3-C4 -2°; C2-O3-C4-C5 -79°; O1-C2-C10-C11 -22°; N13-C14-C15-N16 -130°; C15-N16-C17-N18 -150° | 1.38 |
| 5 | O1-C2-O3-C4 0°; C2-O3-C4-C5 -80°; O1-C2-C10-C11 168°; N13-C14-C15-N16 -119°; C15-N16-C17-N18 22° | 1.57 |